Conformers of C[S@@](=O)CC(=O)O/N=C\C(=O)O, calculated (isolated molecules, atoms numbered as in the SMILES, hydrogens last, from a machine-learned potential, ±0.1 kcal/mol):

conformer: shape | ΔE (kcal/mol)
- 1: C1-S2-C4-C5 -66°; S2-C4-C5-O6 91°; C4-C5-O7-N8 170°; C5-O7-N8-C9 -156°; N8-C9-C10-O11 -137°; hydrogen bond O12-H···O3 1.80 Å | 0.00
- 2: C1-S2-C4-C5 -58°; S2-C4-C5-O6 92°; C4-C5-O7-N8 -18°; C5-O7-N8-C9 144°; N8-C9-C10-O11 117°; hydrogen bond O12-H···O3 1.72 Å | 0.31
- 3: C1-S2-C4-C5 -50°; S2-C4-C5-O6 86°; C4-C5-O7-N8 179°; C5-O7-N8-C9 -98°; N8-C9-C10-O11 99°; hydrogen bond O12-H···O3 1.89 Å | 2.91
- 4: C1-S2-C4-C5 175°; S2-C4-C5-O6 -71°; C4-C5-O7-N8 -178°; C5-O7-N8-C9 108°; N8-C9-C10-O11 105°; hydrogen bond O12-H···O3 1.90 Å | 4.08